# Heats of reaction (computed, gas phase, 298.15 K, ±3 kJ/mol)

reaction	type	reaction enthalpy (kJ/mol)
Oc1ccc2ccc(O)nc2c1 + O[N+](=O)[O-] (nitric acid) → O=[N+]([O-])c1cc2ccc(O)cc2nc1O + O (water)	nitration of the aromatic ring with nitric acid	-112.9
Oc1ccc2ccc(O)nc2c1 + ClCl (chlorine) → Oc1ccc2cc(Cl)c(O)cc2n1 + Cl (hydrogen chloride)	chlorination of the aromatic ring	-123.5
Oc1ccc2ccc(S)nc2c1 + ClCl (chlorine) → Oc1ccc2ccc(S)nc2c1Cl + Cl (hydrogen chloride)	chlorination of the aromatic ring	-122.8
Oc1ccc2ccc(S)nc2c1 + O[N+](=O)[O-] (nitric acid) → O=[N+]([O-])c1cc2ccc(S)nc2cc1O + O (water)	nitration of the aromatic ring with nitric acid	-131.2
Oc1ccc2ccccc2n1 + O[N+](=O)[O-] (nitric acid) → O=[N+]([O-])c1cccc2ccc(O)nc12 + O (water)	nitration of the aromatic ring with nitric acid	-102.0
Oc1ccc2ccccc2n1 + ClCl (chlorine) → Oc1ccc2c(Cl)cccc2n1 + Cl (hydrogen chloride)	chlorination of the aromatic ring	-122.3
Sc1ccc2ccc(-c3ccccc3)cc2n1 + ClCl (chlorine) → Sc1ccc2c(Cl)cc(-c3ccccc3)cc2n1 + Cl (hydrogen chloride)	chlorination of the aromatic ring	-122.4
Sc1ccc2ccc(-c3ccccc3)cc2n1 + O[N+](=O)[O-] (nitric acid) → O=[N+]([O-])c1cc2ccc(S)nc2cc1-c1ccccc1 + O (water)	nitration of the aromatic ring with nitric acid	-106.3